Calculated positions (Å), relaxed molecules. Atoms in no particular order

{"atoms": ["C", "H", "H", "C", "F", "H", "H", "C", "C", "H", "F", "H", "H", "H", "C", "H", "H", "C", "H", "H", "H", "H", "F", "C", "C", "C", "H"],
 "positions": [[0.486, -0.977, 1.77], [1.888, 0.024, 0.403], [-1.543, 2.283, -2.666], [-0.185, 0.101, -0.334], [2.693, -1.647, 2.252], [0.847, 2.773, -2.29], [1.771, 1.955, -1.032], [0.965, 1.831, -1.754], [-1.43, -0.378, 0.412], [0.441, -0.592, 2.788], [1.127, -3.082, 2.609], [0.825, 1.107, 1.282], [-1.828, 0.446, 1.012], [-2.424, 1.136, -1.66], [-0.897, -1.486, 1.316], [-1.253, 0.554, -2.844], [0.098, -0.675, -1.057], [-0.342, 1.42, -1.085], [-0.777, -2.401, 0.733], [-2.224, -0.726, -0.246], [1.276, 1.074, -2.476], [-0.607, 2.185, -0.345], [1.719, -2.612, 0.592], [-1.459, 1.344, -2.119], [0.873, 0.142, 0.777], [1.506, -2.079, 1.805], [-1.547, -1.717, 2.157]]}

SMILES: CC(C)[C@@H]1CC[C@@H](C(F)(F)F)C1


{"atoms": ["H", "C", "H", "H", "C", "C", "C", "H", "H", "O", "C", "H", "H", "C", "H", "C", "C", "H", "C", "C", "H", "H", "O", "O", "H", "C", "C", "H", "H"],
 "positions": [[1.76, -0.65, -0.522], [0.85, -2.597, -0.614], [2.983, -4.588, 0.448], [0.349, 1.579, -0.768], [-1.511, 3.151, 0.417], [-0.301, -0.407, -0.092], [2.025, -3.395, -1.223], [2.925, -2.78, -1.27], [1.873, -3.876, -2.188], [-1.122, -1.061, 0.567], [-2.068, 5.3, 0.59], [0.703, -0.866, -1.896], [1.955, -2.457, 1.263], [1.263, -3.142, 0.77], [-0.366, 5.87, -0.741], [2.022, -4.275, 0.045], [-0.977, 5.167, -0.206], [1.39, -5.152, -0.086], [-2.421, 3.979, 1.0], [0.814, -1.105, -0.833], [0.469, -3.406, 1.463], [-2.079, 0.143, 1.148], [-2.289, 1.112, 1.202], [-0.62, 3.864, -0.325], [-2.558, 6.22, 0.85], [-1.362, 1.712, 0.463], [-0.374, 1.032, -0.185], [-0.102, -3.041, -0.909], [-3.229, 3.669, 1.637]]}

SMILES: O=C(/C=C(\O)c1ccco1)CC1CCC1